Calculated reaction enthalpies from bond strengths (isolated molecules, 298.15 K, bond dissociation enthalpies in kcal/mol, ±0.6 kcal/mol)

N#CC1CCN(C2CC2)C(=O)C1 + hydrogen fluoride, F -> O=C1CC(F)CCN1C1CC1 + hydrogen cyanide, C#N; broken C-C in N#CC1CCN(C2CC2)C(=O)C1 118.4, F-H in hydrogen fluoride, F 136.3; formed C-F in O=C1CC(F)CCN1C1CC1 114.6, C-H in hydrogen cyanide, C#N 126.3; ΔH 254.7 - 240.9 = 13.8 kcal/mol